# Vibrations (calculated, isolated molecules, harmonic)

## COC(=O)c1nnccc1C(C)(C)CO[C@H]1C[C@@H](Cl)C1, C14H19ClN2O3

Vibrational wavenumbers, cm⁻¹: 13, 25, 34, 53, 54, 83, 110, 113, 124, 157, 165, 182, 225, 228, 240, 268, 281, 307, 314, 316, 344, 357, 366, 385, 422, 457, 467, 498, 540, 552, 582, 619, 690, 746, 766, 778, 808, 823, 852, 870, 892, 896, 933, 939, 962, 996, 996, 1001, 1014, 1046, 1055, 1069, 1071, 1085, 1119, 1125, 1142, 1160, 1174, 1183, 1200, 1205, 1218, 1225, 1233, 1257, 1262, 1270, 1274, 1307, 1314, 1330, 1338, 1380, 1386, 1402, 1418, 1443, 1462, 1470, 1484, 1491, 1497, 1499, 1504, 1505, 1513, 1524, 1536, 1585, 1613, 1779, 3001, 3023, 3040, 3046, 3066, 3077, 3081, 3097, 3112, 3118, 3121, 3138, 3140, 3150, 3150, 3156, 3188, 3195, 3234
Zero-point energy: 8.687 eV
Entropy at 298.15 K (vibrations below 60 cm^-1 counted as 60): 613.2 J/(mol K)
Rotational constants (GHz): 0.413, 0.218, 0.201

## COC(=O)c1nnccc1C(C)(C)CO[C@H]1C[C@H](Cl)C1, C14H19ClN2O3

Vibrational wavenumbers, cm⁻¹: 21, 28, 30, 56, 66, 80, 95, 119, 119, 152, 159, 198, 222, 232, 241, 269, 289, 302, 316, 320, 343, 360, 362, 384, 430, 438, 493, 499, 560, 570, 614, 657, 688, 714, 769, 780, 810, 822, 849, 870, 896, 903, 936, 951, 966, 991, 995, 1000, 1015, 1024, 1057, 1067, 1077, 1088, 1106, 1121, 1144, 1175, 1183, 1186, 1197, 1206, 1207, 1224, 1228, 1244, 1264, 1270, 1279, 1293, 1302, 1323, 1330, 1377, 1386, 1402, 1418, 1438, 1461, 1462, 1485, 1490, 1495, 1498, 1501, 1506, 1515, 1525, 1544, 1588, 1615, 1785, 2993, 3035, 3040, 3040, 3051, 3063, 3064, 3076, 3107, 3114, 3130, 3142, 3146, 3146, 3146, 3154, 3184, 3192, 3227
Zero-point energy: 8.686 eV
Entropy at 298.15 K (vibrations below 60 cm^-1 counted as 60): 613.2 J/(mol K)
Rotational constants (GHz): 0.468, 0.194, 0.175

## COC(=O)c1nnccc1[C@@H](O)N(C)C, C9H13N3O3

Vibrational wavenumbers, cm⁻¹: 40, 69, 79, 100, 116, 136, 168, 192, 222, 236, 248, 273, 296, 318, 346, 360, 375, 416, 436, 542, 570, 604, 660, 664, 707, 760, 825, 833, 872, 890, 919, 996, 1004, 1035, 1057, 1069, 1113, 1125, 1133, 1166, 1184, 1189, 1194, 1226, 1240, 1255, 1299, 1329, 1337, 1377, 1404, 1442, 1465, 1471, 1482, 1493, 1496, 1498, 1501, 1505, 1510, 1521, 1599, 1628, 1761, 2944, 2948, 2957, 3070, 3089, 3097, 3134, 3155, 3166, 3188, 3190, 3203, 3645
Zero-point energy: 6.147 eV
Entropy at 298.15 K (vibrations below 60 cm^-1 counted as 60): 502.7 J/(mol K)
Rotational constants (GHz): 0.726, 0.614, 0.424

## COC(=O)c1nnccc1COc1ccccc1NC(C)=O, C15H15N3O4

Vibrational wavenumbers, cm⁻¹: 15, 18, 37, 42, 50, 54, 86, 103, 104, 145, 154, 165, 174, 218, 242, 255, 290, 331, 342, 355, 367, 379, 411, 463, 486, 508, 529, 554, 559, 577, 583, 647, 652, 674, 715, 741, 744, 760, 791, 816, 822, 854, 868, 870, 872, 953, 973, 996, 1002, 1007, 1021, 1040, 1057, 1065, 1074, 1079, 1128, 1146, 1163, 1181, 1185, 1186, 1223, 1228, 1256, 1260, 1276, 1298, 1327, 1338, 1366, 1386, 1398, 1407, 1469, 1477, 1478, 1489, 1493, 1498, 1499, 1506, 1517, 1574, 1592, 1619, 1648, 1654, 1758, 1763, 3055, 3069, 3086, 3133, 3138, 3152, 3160, 3189, 3193, 3198, 3207, 3217, 3220, 3256, 3634
Zero-point energy: 7.835 eV
Entropy at 298.15 K (vibrations below 60 cm^-1 counted as 60): 622.3 J/(mol K)
Rotational constants (GHz): 0.539, 0.133, 0.131

## COC(=O)c1nncnc1C(=O)[C@@H](OC)[C@@H]1[C@@H](O)[C@@H]1OC, C12H15N3O6

Vibrational wavenumbers, cm⁻¹: 20, 22, 36, 58, 67, 91, 96, 102, 108, 124, 137, 151, 155, 164, 183, 196, 198, 244, 267, 297, 310, 315, 327, 336, 357, 370, 372, 408, 492, 504, 546, 589, 603, 667, 727, 758, 769, 843, 847, 861, 886, 937, 968, 971, 982, 1003, 1028, 1046, 1067, 1073, 1110, 1139, 1145, 1163, 1176, 1180, 1182, 1185, 1188, 1190, 1218, 1224, 1244, 1259, 1269, 1280, 1303, 1306, 1360, 1376, 1392, 1396, 1456, 1474, 1482, 1487, 1498, 1498, 1499, 1506, 1511, 1517, 1520, 1556, 1582, 1776, 1787, 3010, 3012, 3014, 3070, 3079, 3086, 3124, 3135, 3145, 3150, 3154, 3183, 3191, 3210, 3831
Zero-point energy: 7.532 eV
Entropy at 298.15 K (vibrations below 60 cm^-1 counted as 60): 643.3 J/(mol K)
Rotational constants (GHz): 0.383, 0.242, 0.240

## COC(=O)c1nncnc1C(=O)[C@@H](OC)[C@@H]1[C@H](O)[C@@H]1OC, C12H15N3O6

Vibrational wavenumbers, cm⁻¹: 20, 25, 42, 59, 74, 88, 93, 115, 123, 137, 146, 161, 166, 176, 190, 207, 215, 223, 260, 312, 320, 340, 352, 374, 382, 389, 400, 452, 533, 543, 581, 614, 635, 669, 676, 744, 769, 777, 815, 832, 865, 884, 933, 976, 995, 1013, 1037, 1051, 1060, 1098, 1105, 1126, 1140, 1154, 1165, 1169, 1182, 1184, 1191, 1193, 1220, 1230, 1233, 1260, 1273, 1282, 1310, 1343, 1356, 1384, 1397, 1408, 1453, 1464, 1484, 1489, 1491, 1496, 1498, 1501, 1505, 1509, 1526, 1561, 1578, 1774, 1783, 3023, 3026, 3053, 3068, 3105, 3119, 3142, 3145, 3151, 3156, 3161, 3176, 3189, 3211, 3761
Zero-point energy: 7.554 eV
Entropy at 298.15 K (vibrations below 60 cm^-1 counted as 60): 633.0 J/(mol K)
Rotational constants (GHz): 0.484, 0.229, 0.193